Electron affinities of radicals (calculated, isolated molecules, 298.15 K, machine-learned potential, ±0.018 eV)

radical: anion; electron affinity (eV)
- CP(C)(=O)C[S]: CP(C)(=O)C[S-]; 2.664
- [C]#CCC(N)S: [C-]#CCC(N)S; 3.358
- C#CCC(N)[S]: C#CCC(N)[S-]; 2.389
- O=C(F)[CH]C(F)F: O=C(F)[CH-]C(F)F; 3.057